Conformers (computed, gas phase, atoms numbered as in the SMILES, hydrogens last, ±0.1 kcal/mol)

CC(=O)OC(=S)CCF:

{"conformer": "1", "shape": "C1-C2-O4-C5 -165°; C2-O4-C5-S6 -138°; O4-C5-C7-C8 57°; C5-C7-C8-F9 -72°", "delta_e_kcal_per_mol": 0.00}
{"conformer": "2", "shape": "C1-C2-O4-C5 174°; C2-O4-C5-S6 128°; O4-C5-C7-C8 125°; C5-C7-C8-F9 178°", "delta_e_kcal_per_mol": 0.42}
{"conformer": "3", "shape": "C1-C2-O4-C5 -177°; C2-O4-C5-S6 -130°; O4-C5-C7-C8 42°; C5-C7-C8-F9 60°", "delta_e_kcal_per_mol": 0.61}
{"conformer": "4", "shape": "C1-C2-O4-C5 -180°; C2-O4-C5-S6 81°; O4-C5-C7-C8 65°; C5-C7-C8-F9 -73°", "delta_e_kcal_per_mol": 0.83}
{"conformer": "5", "shape": "C1-C2-O4-C5 -178°; C2-O4-C5-S6 -114°; O4-C5-C7-C8 76°; C5-C7-C8-F9 -176°", "delta_e_kcal_per_mol": 1.38}

16
CC(=O)OC(=S)CCF conformer 1, 0.00 kcal/mol
C -1.8035 0.3058 -1.7788
C -0.3794 0.4161 -1.3478
O 0.3218 1.3816 -1.4074
O 0.0638 -0.8069 -0.8866
C 1.2217 -0.8992 -0.1542
S 2.2435 -2.1097 -0.4582
C 1.3578 0.0697 0.9868
C 0.2165 -0.0403 1.9809
F -0.9577 0.4670 1.4357
H -2.1030 1.2250 -2.2683
H -2.4173 0.1318 -0.8969
H -1.9236 -0.5431 -2.4471
H 2.2883 -0.1563 1.5011
H 1.4040 1.0893 0.6085
H 0.4416 0.5446 2.8704
H 0.0255 -1.0752 2.2620

16
CC(=O)OC(=S)CCF conformer 2, 0.42 kcal/mol
C -0.1701 2.8754 -0.2176
C 0.1247 1.4577 0.1506
O 1.2042 0.9569 0.2856
O -1.0425 0.7694 0.3599
C -0.9620 -0.5937 0.5840
S -1.6979 -1.2163 1.8736
C -0.2627 -1.3933 -0.4798
C 0.8681 -2.2261 0.0973
F 1.4306 -2.9661 -0.9306
H -0.7263 3.3479 0.5891
H -0.7939 2.9002 -1.1083
H 0.7609 3.4020 -0.3908
H -0.9967 -2.0661 -0.9243
H 0.1302 -0.7436 -1.2576
H 1.6398 -1.5874 0.5199
H 0.4937 -2.9172 0.8491

16
CC(=O)OC(=S)CCF conformer 3, 0.61 kcal/mol
C -1.4034 -1.5368 -1.5597
C -0.2477 -1.1905 -0.6767
O 0.9146 -1.3250 -0.9334
O -0.7075 -0.7085 0.5201
C 0.1884 -0.2603 1.4773
S 0.0527 -0.8156 2.9801
C 1.1682 0.7869 1.0268
C 0.5586 1.8498 0.1423
F -0.4553 2.5044 0.8231
H -1.0318 -1.8904 -2.5142
H -2.0036 -2.3065 -1.0795
H -2.0364 -0.6626 -1.6955
H 1.5980 1.2397 1.9161
H 1.9641 0.2937 0.4672
H 0.1292 1.4338 -0.7678
H 1.3122 2.5879 -0.1261

16
CC(=O)OC(=S)CCF conformer 4, 0.83 kcal/mol
C -0.9573 -0.3070 -2.4489
C -0.4664 0.4689 -1.2714
O 0.3632 1.3298 -1.2677
O -1.0963 0.0351 -0.1293
C -0.7510 0.6594 1.0585
S -1.3758 2.0799 1.4762
C 0.2024 -0.1640 1.8678
C 1.5532 -0.3480 1.1940
F 1.4450 -1.2301 0.1274
H -2.0405 -0.2355 -2.5126
H -0.4956 0.0795 -3.3497
H -0.6957 -1.3545 -2.3135
H 0.3522 0.3217 2.8290
H -0.2355 -1.1505 2.0343
H 2.2606 -0.7777 1.9005
H 1.9376 0.5931 0.8054

O=C1OC[C@@H](C2CCC2)[C@@H]1CCO:

{"conformer": "1", "shape": "C4-C5-C6-C7 -62°; C5-C10-C11-C12 171°; C10-C11-C12-O13 83°; C11-C12-O13-H29 -52°; hydrogen bond O13-H···O1 1.87 Å", "delta_e_kcal_per_mol": 0.00}
{"conformer": "2", "shape": "C4-C5-C6-C7 -68°; C5-C10-C11-C12 -60°; C10-C11-C12-O13 74°; C11-C12-O13-H29 179°", "delta_e_kcal_per_mol": 1.37}
{"conformer": "3", "shape": "C4-C5-C6-C7 163°; C5-C10-C11-C12 166°; C10-C11-C12-O13 81°; C11-C12-O13-H29 -48°; hydrogen bond O13-H···O1 1.87 Å", "delta_e_kcal_per_mol": 1.40}
{"conformer": "4", "shape": "C4-C5-C6-C7 46°; C5-C10-C11-C12 178°; C10-C11-C12-O13 78°; C11-C12-O13-H29 -69°; hydrogen bond O13-H···O1 1.97 Å", "delta_e_kcal_per_mol": 1.51}
{"conformer": "5", "shape": "C4-C5-C6-C7 61°; C5-C10-C11-C12 -54°; C10-C11-C12-O13 77°; C11-C12-O13-H29 178°", "delta_e_kcal_per_mol": 2.33}

O=C1OC[C@@H](C2CCC2)[C@H]1CCO:

{"conformer": "1", "shape": "C4-C5-C6-C7 -62°; C5-C10-C11-C12 -172°; C10-C11-C12-O13 -85°; C11-C12-O13-H29 54°; hydrogen bond O13-H···O1 1.87 Å", "delta_e_kcal_per_mol": 0.00}
{"conformer": "2", "shape": "C4-C5-C6-C7 -175°; C5-C10-C11-C12 -176°; C10-C11-C12-O13 66°; C11-C12-O13-H29 -162°", "delta_e_kcal_per_mol": 1.97}
{"conformer": "3", "shape": "C4-C5-C6-C7 -178°; C5-C10-C11-C12 -169°; C10-C11-C12-O13 -86°; C11-C12-O13-H29 53°; hydrogen bond O13-H···O1 1.86 Å", "delta_e_kcal_per_mol": 2.91}
{"conformer": "4", "shape": "C4-C5-C6-C7 -72°; C5-C10-C11-C12 -171°; C10-C11-C12-O13 65°; C11-C12-O13-H29 70°", "delta_e_kcal_per_mol": 3.20}
{"conformer": "5", "shape": "C4-C5-C6-C7 -75°; C5-C10-C11-C12 179°; C10-C11-C12-O13 175°; C11-C12-O13-H29 173°", "delta_e_kcal_per_mol": 3.40}